Vibrations, calculated (isolated molecules, harmonic):

C=CO[C@H](/C=C/Cc1ccccc1)c1cccs1, C16H16OS

Frequencies (harmonic, cm-1): 18, 26, 30, 39, 61, 77, 122, 131, 179, 203, 220, 228, 251, 332, 337, 369, 411, 416, 499, 528, 573, 593, 616, 629, 653, 674, 708, 710, 711, 717, 762, 771, 803, 824, 836, 847, 860, 876, 913, 930, 944, 959, 987, 988, 997, 1004, 1005, 1018, 1030, 1051, 1059, 1098, 1099, 1115, 1171, 1198, 1201, 1204, 1233, 1235, 1242, 1285, 1318, 1334, 1334, 1351, 1362, 1366, 1374, 1400, 1448, 1480, 1484, 1488, 1534, 1576, 1633, 1655, 1680, 1724, 3005, 3025, 3060, 3166, 3170, 3171, 3177, 3182, 3185, 3195, 3201, 3206, 3207, 3223, 3253, 3277
Zero-point energy: 7.492 eV
Entropy at 298.15 K (vibrations below 60 cm^-1 counted as 60): 554.4 J/(mol K)
Rotational constants (GHz): 0.604, 0.222, 0.188

C=CO[C@H](/C=C\Cc1ccccc1)c1cccs1, C16H16OS

Frequencies (harmonic, cm-1): 10, 23, 42, 63, 70, 85, 120, 135, 174, 196, 242, 253, 300, 339, 364, 375, 413, 466, 488, 497, 545, 576, 590, 628, 645, 698, 703, 712, 713, 734, 757, 765, 814, 833, 844, 859, 866, 876, 894, 917, 929, 957, 981, 988, 988, 999, 1004, 1017, 1019, 1050, 1059, 1076, 1098, 1107, 1171, 1191, 1196, 1199, 1228, 1231, 1262, 1272, 1317, 1338, 1341, 1362, 1364, 1376, 1393, 1428, 1447, 1482, 1487, 1490, 1532, 1578, 1632, 1652, 1680, 1704, 3016, 3031, 3127, 3145, 3163, 3170, 3173, 3180, 3184, 3193, 3205, 3207, 3214, 3227, 3251, 3274
Zero-point energy: 7.502 eV
Entropy at 298.15 K (vibrations below 60 cm^-1 counted as 60): 547.8 J/(mol K)
Rotational constants (GHz): 0.548, 0.290, 0.211

C#CCC[C@H](C(=O)O)C(C)C, C9H14O2

Frequencies (harmonic, cm-1): 33, 45, 66, 80, 160, 178, 203, 228, 251, 281, 297, 339, 351, 404, 463, 527, 561, 599, 637, 641, 651, 722, 786, 855, 877, 913, 936, 976, 992, 1016, 1048, 1092, 1132, 1152, 1179, 1208, 1229, 1260, 1294, 1318, 1363, 1371, 1376, 1395, 1413, 1428, 1434, 1482, 1491, 1492, 1507, 1512, 1518, 1803, 2172, 3034, 3036, 3047, 3052, 3056, 3066, 3098, 3107, 3111, 3114, 3115, 3122, 3463, 3772
Zero-point energy: 5.823 eV
Entropy at 298.15 K (vibrations below 60 cm^-1 counted as 60): 464.6 J/(mol K)
Rotational constants (GHz): 1.253, 0.828, 0.655

CCO[C@H]1CC[C@H]2[C@@H]([N+](=O)[O-])C[C@@](NO)(SC)C[C@]2(S)C1, C13H24N2O4S2

Frequencies (harmonic, cm-1): 44, 50, 61, 68, 90, 110, 130, 136, 150, 157, 175, 180, 194, 205, 215, 221, 227, 255, 284, 284, 333, 354, 358, 376, 384, 392, 402, 413, 428, 447, 464, 485, 491, 542, 572, 593, 615, 656, 699, 720, 742, 776, 790, 815, 849, 853, 876, 886, 898, 909, 913, 936, 959, 969, 976, 984, 990, 1010, 1043, 1056, 1091, 1099, 1110, 1111, 1128, 1129, 1136, 1159, 1162, 1193, 1202, 1229, 1247, 1276, 1294, 1306, 1324, 1331, 1339, 1344, 1349, 1356, 1359, 1369, 1381, 1384, 1390, 1393, 1400, 1408, 1409, 1416, 1423, 1462, 1465, 1468, 1480, 1483, 1487, 1496, 1496, 1501, 1504, 1519, 1609, 2682, 2954, 2997, 3011, 3027, 3028, 3032, 3043, 3053, 3056, 3062, 3071, 3078, 3082, 3089, 3095, 3119, 3125, 3129, 3132, 3149, 3161, 3472, 3833
Zero-point energy: 10.284 eV
Entropy at 298.15 K (vibrations below 60 cm^-1 counted as 60): 636.3 J/(mol K)
Rotational constants (GHz): 0.446, 0.183, 0.170

CCO[C@H]1CC[C@H]2[C@@H]([N+](=O)[O-])C[C@@](NO)(SC)C[C@@]2(S)C1, C13H24N2O4S2

Frequencies (harmonic, cm-1): 42, 44, 50, 53, 64, 81, 82, 104, 123, 128, 143, 164, 187, 197, 208, 211, 241, 253, 262, 266, 290, 308, 313, 334, 348, 361, 376, 384, 426, 440, 447, 462, 512, 537, 566, 598, 632, 670, 695, 736, 752, 780, 805, 824, 825, 872, 888, 908, 911, 930, 932, 954, 966, 979, 983, 992, 1013, 1015, 1042, 1053, 1080, 1089, 1122, 1128, 1152, 1156, 1166, 1178, 1181, 1190, 1207, 1218, 1260, 1272, 1281, 1290, 1308, 1313, 1325, 1335, 1345, 1351, 1355, 1364, 1370, 1380, 1388, 1394, 1400, 1407, 1413, 1422, 1447, 1470, 1474, 1492, 1493, 1494, 1497, 1500, 1506, 1509, 1517, 1533, 1602, 2673, 2972, 2988, 3023, 3034, 3040, 3045, 3050, 3058, 3058, 3068, 3085, 3088, 3092, 3102, 3104, 3111, 3131, 3137, 3141, 3146, 3175, 3469, 3823
Zero-point energy: 10.275 eV
Entropy at 298.15 K (vibrations below 60 cm^-1 counted as 60): 663.2 J/(mol K)
Rotational constants (GHz): 0.394, 0.165, 0.144

CCO[C@H]1CC[C@@H]2[C@H]([N+](=O)[O-])C[C@](NO)(SC)C[C@@]2(S)C1, C13H24N2O4S2

Frequencies (harmonic, cm-1): 41, 44, 57, 76, 94, 104, 130, 140, 141, 147, 152, 160, 190, 196, 206, 214, 244, 251, 266, 273, 290, 305, 321, 354, 364, 370, 401, 410, 417, 449, 456, 486, 502, 537, 556, 586, 618, 642, 692, 702, 736, 777, 804, 824, 847, 872, 880, 888, 892, 911, 925, 929, 956, 978, 993, 1006, 1022, 1037, 1044, 1062, 1086, 1103, 1122, 1128, 1137, 1154, 1160, 1166, 1174, 1185, 1192, 1225, 1250, 1281, 1285, 1299, 1308, 1321, 1325, 1341, 1344, 1348, 1355, 1357, 1366, 1387, 1391, 1396, 1402, 1404, 1411, 1415, 1444, 1469, 1472, 1479, 1488, 1492, 1493, 1494, 1504, 1506, 1509, 1534, 1604, 2724, 2952, 2990, 3003, 3023, 3028, 3030, 3033, 3042, 3049, 3057, 3058, 3068, 3084, 3087, 3091, 3125, 3129, 3134, 3136, 3151, 3165, 3465, 3831
Zero-point energy: 10.274 eV
Entropy at 298.15 K (vibrations below 60 cm^-1 counted as 60): 644.7 J/(mol K)
Rotational constants (GHz): 0.476, 0.163, 0.147